Conformers (calculated, gas phase, atoms numbered as in the SMILES, hydrogens last, ±0.4 kJ/mol)

CCn1nncc1CSc1n[nH]c(C)n1

conformer  shape                                                                      ΔE (kJ/mol)
1          C1-C2-N3-N4 -71°; C6-C7-C8-S9 114°; C7-C8-S9-C10 -53°; C8-S9-C10-N11 133°  0.0
2          C1-C2-N3-N4 -72°; C6-C7-C8-S9 114°; C7-C8-S9-C10 -54°; C8-S9-C10-N11 137°  0.1
3          C1-C2-N3-N4 92°; C6-C7-C8-S9 108°; C7-C8-S9-C10 -60°; C8-S9-C10-N11 143°   1.9
4          C1-C2-N3-N4 93°; C6-C7-C8-S9 108°; C7-C8-S9-C10 -65°; C8-S9-C10-N11 150°   2.4
5          C1-C2-N3-N4 73°; C6-C7-C8-S9 -117°; C7-C8-S9-C10 65°; C8-S9-C10-N11 22°    2.7

CCn1nncc1SCC(=O)OC

conformer  shape                                                                                           ΔE (kJ/mol)
1          C1-C2-N3-N4 94°; C6-C7-S8-C9 73°; C7-S8-C9-C10 62°; S8-C9-C10-O11 21°; C9-C10-O12-C13 -179°     0.0
2          C1-C2-N3-N4 -92°; C6-C7-S8-C9 -75°; C7-S8-C9-C10 -65°; S8-C9-C10-O11 -15°; C9-C10-O12-C13 179°  0.0
3          C1-C2-N3-N4 93°; C6-C7-S8-C9 75°; C7-S8-C9-C10 61°; S8-C9-C10-O11 30°; C9-C10-O12-C13 -179°     0.0
4          C1-C2-N3-N4 51°; C6-C7-S8-C9 -77°; C7-S8-C9-C10 -68°; S8-C9-C10-O11 -8°; C9-C10-O12-C13 179°    1.7